**Computed tautomeric equilibria (gas phase, 298.15 K, from a machine-learned potential, ±0.7 kcal/mol)**

tautomer A,tautomer B,ΔH (A to B) (kcal/mol),ΔG (A to B) (kcal/mol)
C=C(O)Nc1ccc2cccc(Cl)c2c1,CC(=O)Nc1ccc2cccc(Cl)c2c1,-23.7,-24.5
CC(O)=Nc1ccc2cccc(Cl)c2c1,CC(=O)Nc1ccc2cccc(Cl)c2c1,-9.5,-10.1